## Conformers, computed (gas phase, atoms numbered as in the SMILES, hydrogens last, ±0.4 kJ/mol)

### C=C[C@@H]1[C@@H](C)[C@](C=O)(C(=O)OC)C[C@]1(CO)CCO

| conformer | shape | relative energy (kJ/mol) |
| --- | --- | --- |
| 1 | C1-C2-C3-C4 -131°; C4-C6-C7-O8 102°; C4-C6-C9-O10 -29°; C6-C9-O11-C12 177°; C13-C14-C15-O16 65°; hydrogen bond O16-H···O8 2.05 Å | 0.00 |
| 2 | C1-C2-C3-C4 -133°; C4-C6-C7-O8 99°; C4-C6-C9-O10 125°; C6-C9-O11-C12 -178°; C13-C14-C15-O16 69°; hydrogen bond O16-H···O8 2.00 Å | 1.75 |
| 3 | C1-C2-C3-C4 -123°; C4-C6-C7-O8 100°; C4-C6-C9-O10 -114°; C6-C9-O11-C12 -178°; C13-C14-C15-O16 -68°; hydrogen bond O19-H···O16 1.90 Å | 6.28 |
| 4 | C1-C2-C3-C4 14°; C4-C6-C7-O8 101°; C4-C6-C9-O10 122°; C6-C9-O11-C12 -179°; C13-C14-C15-O16 70°; hydrogen bond O16-H···O8 2.03 Å | 9.42 |
| 5 | C1-C2-C3-C4 -121°; C4-C6-C7-O8 98°; C4-C6-C9-O10 130°; C6-C9-O11-C12 -178°; C13-C14-C15-O16 -177° | 11.05 |

### C=C[C@@H]1[C@@H](C)SCCCO[C@@]1(S)Br

| conformer | shape | relative energy (kJ/mol) |
| --- | --- | --- |
| 1 | C1-C2-C3-C4 -117°; O10-C11-S12-H28 42° | 0.00 |
| 2 | C1-C2-C3-C4 -113°; O10-C11-S12-H28 50° | 12.59 |
| 3 | C1-C2-C3-C4 125°; O10-C11-S12-H28 37° | 15.07 |
| 4 | C1-C2-C3-C4 35°; O10-C11-S12-H28 172° | 15.58 |
| 5 | C1-C2-C3-C4 -106°; O10-C11-S12-H28 -53° | 17.82 |

### C=C[C@@H]1[C@@H](C)SCCCO[C@]1(S)Br

| conformer | shape | relative energy (kJ/mol) |
| --- | --- | --- |
| 1 | C1-C2-C3-C4 -114°; O10-C11-S12-H28 -47° | 0.00 |
| 2 | C1-C2-C3-C4 -118°; O10-C11-S12-H28 167° | 3.39 |
| 3 | C1-C2-C3-C4 -108°; O10-C11-S12-H28 71° | 8.56 |
| 4 | C1-C2-C3-C4 -109°; O10-C11-S12-H28 -49° | 10.87 |
| 5 | C1-C2-C3-C4 -106°; O10-C11-S12-H28 94° | 16.47 |

### C=C[C@@H]1[C@H](C)SCCCO[C@@]1(S)Br

| conformer | shape | relative energy (kJ/mol) |
| --- | --- | --- |
| 1 | C1-C2-C3-C4 -119°; O10-C11-S12-H28 54° | 0.00 |
| 2 | C1-C2-C3-C4 -126°; O10-C11-S12-H28 60° | 0.43 |
| 3 | C1-C2-C3-C4 -122°; O10-C11-S12-H28 -60° | 5.68 |
| 4 | C1-C2-C3-C4 144°; O10-C11-S12-H28 41° | 12.47 |
| 5 | C1-C2-C3-C4 -91°; O10-C11-S12-H28 -51° | 12.48 |